## Calculated conformers (gas phase, atoms numbered as in the SMILES, hydrogens last, machine-learned potential, ±0.1 kcal/mol)

### O=C(/C=C\F)COc1ccccc1

conformer,shape,relative energy (kcal/mol)
1,O1-C2-C3-C4 -178°; O1-C2-C6-O7 1°; C2-C6-O7-C8 -77°; C6-O7-C8-C9 -177°,0.00
2,O1-C2-C3-C4 -153°; O1-C2-C6-O7 -138°; C2-C6-O7-C8 70°; C6-O7-C8-C9 0°,0.00
3,O1-C2-C3-C4 180°; O1-C2-C6-O7 0°; C2-C6-O7-C8 -180°; C6-O7-C8-C9 0°,0.50
4,O1-C2-C3-C4 -159°; O1-C2-C6-O7 -129°; C2-C6-O7-C8 -173°; C6-O7-C8-C9 -4°,0.53

### O=C(Cc1nnsn1)[C@H]1Cc2nc3ccccc3nc2S1

conformer,shape,relative energy (kcal/mol)
1,O1-C2-C3-C4 -114°; C2-C3-C4-N5 -138°; O1-C2-C9-C10 108°,0.00
2,O1-C2-C3-C4 -141°; C2-C3-C4-N5 -75°; O1-C2-C9-C10 -15°,0.40
3,O1-C2-C3-C4 91°; C2-C3-C4-N5 58°; O1-C2-C9-C10 -10°,0.80
4,O1-C2-C3-C4 -1°; C2-C3-C4-N5 -88°; O1-C2-C9-C10 -10°,1.23
5,O1-C2-C3-C4 117°; C2-C3-C4-N5 -16°; O1-C2-C9-C10 -16°,1.41

### COC[C@H]1CC[C@@H]1NC(C)=O

conformer,shape,relative energy (kcal/mol)
1,C1-O2-C3-C4 -166°; O2-C3-C4-C5 -48°; C6-C7-N8-C9 171°; C7-N8-C9-C10 -180°,0.00
2,C1-O2-C3-C4 178°; O2-C3-C4-C5 -171°; C6-C7-N8-C9 68°; C7-N8-C9-C10 172°,0.25
3,C1-O2-C3-C4 -180°; O2-C3-C4-C5 67°; C6-C7-N8-C9 167°; C7-N8-C9-C10 179°,0.30
4,C1-O2-C3-C4 179°; O2-C3-C4-C5 -57°; C6-C7-N8-C9 157°; C7-N8-C9-C10 -11°,1.25

### Nc1nsc(C(F)(F)S(N)(=O)=O)n1

conformer,shape,relative energy (kcal/mol)
1,H14-N1-C2-N3 -158°; S4-C5-C6-F7 6°; C5-C6-S9-N10 68°; C6-S9-N10-H16 -55°,0.00
2,H14-N1-C2-N3 17°; S4-C5-C6-F7 -119°; C5-C6-S9-N10 68°; C6-S9-N10-H16 -57°,0.01
3,H14-N1-C2-N3 21°; S4-C5-C6-F7 141°; C5-C6-S9-N10 179°; C6-S9-N10-H16 -68°,1.73
4,H14-N1-C2-N3 20°; S4-C5-C6-F7 16°; C5-C6-S9-N10 177°; C6-S9-N10-H16 -108°,2.44
5,H14-N1-C2-N3 -19°; S4-C5-C6-F7 -26°; C5-C6-S9-N10 -66°; C6-S9-N10-H16 -109°,3.45

17
Nc1nsc(C(F)(F)S(N)(=O)=O)n1 conformer 1, 0.00 kcal/mol
N 3.0718 0.3373 0.9603
C 2.1347 -0.3955 0.2910
N 2.3873 -1.6117 -0.1483
S 1.0644 -2.1423 -0.9609
C 0.2240 -0.6961 -0.6739
C -1.1696 -0.4292 -1.1544
F -1.6795 -1.5426 -1.7063
F -1.1746 0.5426 -2.0894
S -2.2873 0.0937 0.2129
N -1.7267 1.5521 0.6260
O -2.0175 -0.8142 1.2700
O -3.5732 0.2647 -0.3608
N 0.9147 0.1704 0.0223
H 2.7100 1.0688 1.5447
H 3.8293 -0.1930 1.3521
H -0.7408 1.5308 0.8636
H -1.9670 2.2643 -0.0488

17
Nc1nsc(C(F)(F)S(N)(=O)=O)n1 conformer 2, 0.01 kcal/mol
N 0.3319 -0.4563 3.1694
C 0.5663 -0.9016 1.9006
N 0.9090 -2.1497 1.6533
S 1.0153 -2.3333 0.0262
C 0.6164 -0.7070 -0.2510
C 0.4981 -0.0920 -1.6111
F 1.3862 0.9100 -1.7643
F 0.7429 -1.0192 -2.5518
S -1.1870 0.5890 -1.9128
N -1.2878 1.8366 -0.8917
O -2.0719 -0.4301 -1.4731
O -1.1820 1.1044 -3.2345
N 0.3880 -0.0385 0.8505
H 0.6933 -1.0407 3.9017
H 0.4462 0.5312 3.3078
H -1.1253 1.5669 0.0718
H -0.7395 2.6303 -1.1911

17
Nc1nsc(C(F)(F)S(N)(=O)=O)n1 conformer 3, 1.73 kcal/mol
N 3.6684 0.1773 -0.5813
C 2.4610 -0.4577 -0.5323
N 2.2632 -1.6284 -1.1072
S 0.7301 -2.1046 -0.7683
C 0.4255 -0.6917 0.1335
C -0.8890 -0.3782 0.7676
F -0.7376 0.1844 1.9767
F -1.6094 -1.5134 0.9231
S -1.9109 0.7582 -0.2569
N -3.2751 0.9199 0.5940
O -2.2142 0.0282 -1.4358
O -1.2456 2.0094 -0.2573
N 1.4440 0.1202 0.1812
H 4.2801 -0.1182 -1.3205
H 3.6290 1.1675 -0.4188
H -3.8427 0.0882 0.6492
H -3.1767 1.4388 1.4533

17
Nc1nsc(C(F)(F)S(N)(=O)=O)n1 conformer 4, 2.44 kcal/mol
N -0.9893 -3.1285 -1.7530
C -1.1359 -2.1632 -0.7986
N -2.2703 -1.9920 -0.1475
S -2.0397 -0.8069 0.9637
C -0.4176 -0.5934 0.4900
C 0.4917 0.4298 1.0924
F -0.0318 0.8703 2.2561
F 1.7075 -0.0726 1.3388
S 0.6844 1.8942 -0.0004
N 1.6138 2.8441 0.9162
O 1.4329 1.4657 -1.1273
O -0.6156 2.4631 -0.0911
N -0.0529 -1.3882 -0.4764
H -1.8443 -3.4726 -2.1511
H -0.2403 -2.9676 -2.4024
H 1.1529 3.6480 1.3087
H 2.5546 2.9698 0.5819

### COc1ccc2cc3c(cc2c1OC)CCC3

conformer,shape,relative energy (kcal/mol)
1,C1-O2-C3-C4 -2°; C11-C12-O13-C14 -107°,0.00
2,C1-O2-C3-C4 -6°; C11-C12-O13-C14 -108°,0.01
3,C1-O2-C3-C4 -111°; C11-C12-O13-C14 -108°,0.18

### CN(C)[C@H]1SCC[C@H]2C[C@@H]21

conformer,shape,relative energy (kcal/mol)
1,C1-N2-C4-S5 65°; N2 on C4 equatorial; C9 on C8 equatorial; C9 on C10 equatorial,0.00
2,C1-N2-C4-S5 61°,1.93
3,C1-N2-C4-S5 -69°,2.43